# Bonds broken and formed (calculated, gas phase, 298.15 K, bond dissociation enthalpies in kJ/mol, ±2 kJ/mol)

CC(O)CCC=O + ClCl -> O=CCCC(O)CCl + Cl
Broken: C-H in CC(O)CCC=O 428, Cl-Cl in ClCl 242
Formed: C-Cl in O=CCCC(O)CCl 360, H-Cl in Cl 431
ΔH = 670 - 791 = -121 kJ/mol